Reaction enthalpies from bond strengths (computed, gas phase, 298.15 K, bond dissociation enthalpies in kJ/mol, from a machine-learned potential, ±2 kJ/mol)

c1ccc(C2CCN2)cc1 + Br -> BrC1CCN1 + c1ccccc1
Broken: C-C in c1ccc(C2CCN2)cc1 421.4, Br-H in Br 364.7
Formed: C-Br in BrC1CCN1 298.9, C-H in c1ccccc1 471.0
ΔH = 786.1 - 769.9 = 16.2 kJ/mol

CC(=O)C(=O)CC(=O)O + S -> O=C(O)CC(=O)C(=O)S + C
Broken: C-C in CC(=O)C(=O)CC(=O)O 353.6, S-H in S 380.5
Formed: C-S in O=C(O)CC(=O)C(=O)S 306.9, C-H in C 438.0
ΔH = 734.1 - 744.9 = -10.8 kJ/mol

C#CC(Br)(Oc1nn[nH]n1)[Si](C)(C)c1nnno1 + N -> C#CC(N)(Oc1nn[nH]n1)[Si](C)(C)c1nnno1 + Br
Broken: C-Br in C#CC(Br)(Oc1nn[nH]n1)[Si](C)(C)c1nnno1 215.3, N-H in N 448.6
Formed: C-N in C#CC(N)(Oc1nn[nH]n1)[Si](C)(C)c1nnno1 313.7, Br-H in Br 364.7
ΔH = 663.9 - 678.4 = -14.5 kJ/mol

CC(C)(C)CCN=O + BrBr -> CC(C)(Br)CCN=O + CBr
Broken: C-C in CC(C)(C)CCN=O 362.6, Br-Br in BrBr 192.5
Formed: C-Br in CC(C)(Br)CCN=O 294.8, C-Br in CBr 293.5
ΔH = 555.1 - 588.3 = -33.2 kJ/mol

O=[N+]([O-])C1COO1 + F -> FC1COO1 + O=[NH+][O-]
Broken: C-N in O=[N+]([O-])C1COO1 233.9, F-H in F 570.3
Formed: C-F in FC1COO1 489.7, N-H in O=[NH+][O-] 294.5
ΔH = 804.2 - 784.2 = 20.0 kJ/mol